Calculated conformers of CC[C@H]1C[C@H](C(C)=O)C(=O)O1 (gas phase, atoms numbered as in the SMILES, hydrogens last, ±0.1 kcal/mol)

conformer: shape | relative energy (kcal/mol)
1: C1-C2-C3-C4 180°; C4-C5-C6-C7 171° | 0.00
2: C1-C2-C3-C4 64°; C4-C5-C6-C7 170° | 0.22
3: C1-C2-C3-C4 -59°; C4-C5-C6-C7 171° | 0.80
4: C1-C2-C3-C4 -55°; C4-C5-C6-C7 169° | 1.31